**Bond strengths, calculated (isolated molecules, 298.15 K, some bonds left out, ±0.03 eV)**

C=CC(SC=C[N+](=O)[O-])c1ccc([N+](=O)[O-])cc1:

bond	radicals formed	bond dissociation enthalpy (eV)
C-C	[CH]=C (vinyl radical) + O=[N+]([O-])C=CS[CH]c1ccc([N+](=O)[O-])cc1	3.652
C-S	C=C[CH]c1ccc([N+](=O)[O-])cc1 + O=[N+]([O-])C=C[S]	2.055
C-S	C=CC([S])c1ccc([N+](=O)[O-])cc1 + [CH]=C[N+](=O)[O-]	3.944
C-C	C=C[CH]SC=C[N+](=O)[O-] + O=[N+]([O-])c1cc[c]cc1	3.733
C-H	[CH]=CC(SC=C[N+](=O)[O-])c1ccc([N+](=O)[O-])cc1 + [H] (hydrogen atom)	4.837
C-H	C=[C]C(SC=C[N+](=O)[O-])c1ccc([N+](=O)[O-])cc1 + [H] (hydrogen atom)	4.718
C-H	C=C[C](SC=C[N+](=O)[O-])c1ccc([N+](=O)[O-])cc1 + [H] (hydrogen atom)	3.449
C-H	C=CC(S[C]=C[N+](=O)[O-])c1ccc([N+](=O)[O-])cc1 + [H] (hydrogen atom)	4.595
C-H	C=CC(SC=[C][N+](=O)[O-])c1ccc([N+](=O)[O-])cc1 + [H] (hydrogen atom)	5.066
C-H	C=CC(SC=C[N+](=O)[O-])c1[c]cc([N+](=O)[O-])cc1 + [H] (hydrogen atom)	4.930
C-H	C=CC(SC=C[N+](=O)[O-])c1c[c]c([N+](=O)[O-])cc1 + [H] (hydrogen atom)	5.020
C-N	[CH]=CSC(C=C)c1ccc([N+](=O)[O-])cc1 + O=[N+][O-]	3.139

C=CC(SC=C[SiH3])c1cccs1:

bond	radicals formed	bond dissociation enthalpy (eV)
C-C	[CH]=C (vinyl radical) + [SiH3]C=CS[CH]c1cccs1	3.556
C-S	C=C[CH]c1cccs1 + [SiH3]C=C[S]	2.019
C-S	C=CC([S])c1cccs1 + [CH]=C[SiH3]	3.688
C-Si	[CH]=CSC(C=C)c1cccs1 + [SiH3]	4.267
C-C	C=C[CH]SC=C[SiH3] + [c]1cccs1	3.852
C-H	[CH]=CC(SC=C[SiH3])c1cccs1 + [H] (hydrogen atom)	4.833
C-H	C=[C]C(SC=C[SiH3])c1cccs1 + [H] (hydrogen atom)	4.652
C-H	C=C[C](SC=C[SiH3])c1cccs1 + [H] (hydrogen atom)	3.322
C-H	C=CC(S[C]=C[SiH3])c1cccs1 + [H] (hydrogen atom)	4.425
C-H	C=CC(SC=[C][SiH3])c1cccs1 + [H] (hydrogen atom)	4.515
Si-H	C=CC(SC=C[SiH2])c1cccs1 + [H] (hydrogen atom)	3.899
C-H	C=CC(SC=C[SiH3])c1[c]ccs1 + [H] (hydrogen atom)	5.017
C-H	C=CC(SC=C[SiH3])c1c[c]cs1 + [H] (hydrogen atom)	4.999
C-H	C=CC(SC=C[SiH3])c1cc[c]s1 + [H] (hydrogen atom)	5.094

C=CC(SC=C[Si](C)(C)C)c1ccc(N)cc1:

bond	radicals formed	bond dissociation enthalpy (eV)
C-C	[CH]=C (vinyl radical) + C[Si](C)(C)C=CS[CH]c1ccc(N)cc1	3.637
C-S	C=C[CH]c1ccc(N)cc1 + C[Si](C)(C)C=C[S]	2.035
C-S	C=CC([S])c1ccc(N)cc1 + [CH]=C[Si](C)(C)C	3.657
C-Si	[CH]=CSC(C=C)c1ccc(N)cc1 + C[Si](C)C	4.482
C-Si	C=CC(SC=C[Si](C)C)c1ccc(N)cc1 + [CH3] (methyl radical)	3.939
C-C	C=C[CH]SC=C[Si](C)(C)C + Nc1cc[c]cc1	3.689
C-N	C=CC(SC=C[Si](C)(C)C)c1cc[c]cc1 + [NH2] (amino radical)	4.529
C-H	[CH]=CC(SC=C[Si](C)(C)C)c1ccc(N)cc1 + [H] (hydrogen atom)	4.831
C-H	C=[C]C(SC=C[Si](C)(C)C)c1ccc(N)cc1 + [H] (hydrogen atom)	4.651
C-H	C=C[C](SC=C[Si](C)(C)C)c1ccc(N)cc1 + [H] (hydrogen atom)	3.316
C-H	C=CC(S[C]=C[Si](C)(C)C)c1ccc(N)cc1 + [H] (hydrogen atom)	4.377
C-H	C=CC(SC=[C][Si](C)(C)C)c1ccc(N)cc1 + [H] (hydrogen atom)	4.470
C-H	[CH2][Si](C)(C)C=CSC(C=C)c1ccc(N)cc1 + [H] (hydrogen atom)	4.391
C-H	C=CC(SC=C[Si](C)(C)C)c1[c]cc(N)cc1 + [H] (hydrogen atom)	4.888
C-H	C=CC(SC=C[Si](C)(C)C)c1c[c]c(N)cc1 + [H] (hydrogen atom)	4.911
N-H	C=CC(SC=C[Si](C)(C)C)c1ccc([NH])cc1 + [H] (hydrogen atom)	3.936

C=CC(SC=Cc1ccc(C#N)cc1)C(F)F:

bond	radicals formed	bond dissociation enthalpy (eV)
C-C	[CH]=C (vinyl radical) + N#Cc1ccc(C=CS[CH]C(F)F)cc1	4.037
C-S	C=C[CH]C(F)F + N#Cc1ccc(C=C[S])cc1	2.181
C-S	C=CC([S])C(F)F + [CH]=Cc1ccc(C#N)cc1	3.746
C-C	[CH]=CSC(C=C)C(F)F + N#Cc1cc[c]cc1	5.119
C-C	C=CC(SC=Cc1cc[c]cc1)C(F)F + [C]#N	5.816
C-C	C=C[CH]SC=Cc1ccc(C#N)cc1 + F[CH]F	3.239
C-F	C=CC([CH]F)SC=Cc1ccc(C#N)cc1 + [F] (fluorine atom)	5.160
C-H	[CH]=CC(SC=Cc1ccc(C#N)cc1)C(F)F + [H] (hydrogen atom)	4.839
C-H	C=[C]C(SC=Cc1ccc(C#N)cc1)C(F)F + [H] (hydrogen atom)	4.710
C-H	C=C[C](SC=Cc1ccc(C#N)cc1)C(F)F + [H] (hydrogen atom)	3.608
C-H	C=CC(S[C]=Cc1ccc(C#N)cc1)C(F)F + [H] (hydrogen atom)	4.471
C-H	C=CC(SC=[C]c1ccc(C#N)cc1)C(F)F + [H] (hydrogen atom)	4.496
C-H	C=CC(SC=Cc1[c]cc(C#N)cc1)C(F)F + [H] (hydrogen atom)	4.880
C-H	C=CC(SC=Cc1c[c]c(C#N)cc1)C(F)F + [H] (hydrogen atom)	4.958
C-H	C=CC(SC=Cc1ccc(C#N)cc1)[C](F)F + [H] (hydrogen atom)	4.413

C=CC(SC=Cc1ccc(N)cc1)C1CO1:

bond	radicals formed	bond dissociation enthalpy (eV)
C-C	[CH]=C (vinyl radical) + Nc1ccc(C=CS[CH]C2CO2)cc1	3.986
C-S	C=C[CH]C1CO1 + Nc1ccc(C=C[S])cc1	2.033
C-S	C=CC([S])C1CO1 + [CH]=Cc1ccc(N)cc1	3.794
C-C	[CH]=CSC(C=C)C1CO1 + Nc1cc[c]cc1	5.163
C-N	C=CC(SC=Cc1cc[c]cc1)C1CO1 + [NH2] (amino radical)	4.536
C-C	C=C[CH]SC=Cc1ccc(N)cc1 + [CH]1CO1	3.358
C-H	[CH]=CC(SC=Cc1ccc(N)cc1)C1CO1 + [H] (hydrogen atom)	4.838
C-H	C=[C]C(SC=Cc1ccc(N)cc1)C1CO1 + [H] (hydrogen atom)	4.696
C-H	C=C[C](SC=Cc1ccc(N)cc1)C1CO1 + [H] (hydrogen atom)	3.487
C-H	C=CC(S[C]=Cc1ccc(N)cc1)C1CO1 + [H] (hydrogen atom)	4.467
C-H	C=CC(SC=[C]c1ccc(N)cc1)C1CO1 + [H] (hydrogen atom)	4.524
C-H	C=CC(SC=Cc1[c]cc(N)cc1)C1CO1 + [H] (hydrogen atom)	4.879
C-H	C=CC(SC=Cc1c[c]c(N)cc1)C1CO1 + [H] (hydrogen atom)	4.911
N-H	C=CC(SC=Cc1ccc([NH])cc1)C1CO1 + [H] (hydrogen atom)	3.823
C-H	C=CC(SC=Cc1ccc(N)cc1)[C]1CO1 + [H] (hydrogen atom)	4.487
C-H	C=CC(SC=Cc1ccc(N)cc1)C1[CH]O1 + [H] (hydrogen atom)	4.522

C=CC(SC=Cc1ccc(N)cc1)c1ccco1:

bond	radicals formed	bond dissociation enthalpy (eV)
C-C	[CH]=C (vinyl radical) + Nc1ccc(C=CS[CH]c2ccco2)cc1	3.552
C-S	C=C[CH]c1ccco1 + Nc1ccc(C=C[S])cc1	1.602
C-S	C=CC([S])c1ccco1 + [CH]=Cc1ccc(N)cc1	3.785
C-C	[CH]=CSC(C=C)c1ccco1 + Nc1cc[c]cc1	5.125
C-N	C=CC(SC=Cc1cc[c]cc1)c1ccco1 + [NH2] (amino radical)	4.532
C-C	C=C[CH]SC=Cc1ccc(N)cc1 + [c]1ccco1	3.993
C-H	[CH]=CC(SC=Cc1ccc(N)cc1)c1ccco1 + [H] (hydrogen atom)	4.829
C-H	C=[C]C(SC=Cc1ccc(N)cc1)c1ccco1 + [H] (hydrogen atom)	4.714
C-H	C=C[C](SC=Cc1ccc(N)cc1)c1ccco1 + [H] (hydrogen atom)	3.232
C-H	C=CC(S[C]=Cc1ccc(N)cc1)c1ccco1 + [H] (hydrogen atom)	4.436
C-H	C=CC(SC=[C]c1ccc(N)cc1)c1ccco1 + [H] (hydrogen atom)	4.493
C-H	C=CC(SC=Cc1[c]cc(N)cc1)c1ccco1 + [H] (hydrogen atom)	4.807
C-H	C=CC(SC=Cc1c[c]c(N)cc1)c1ccco1 + [H] (hydrogen atom)	4.908
N-H	C=CC(SC=Cc1ccc([NH])cc1)c1ccco1 + [H] (hydrogen atom)	3.810
C-H	C=CC(SC=Cc1ccc(N)cc1)c1[c]cco1 + [H] (hydrogen atom)	5.207
C-H	C=CC(SC=Cc1ccc(N)cc1)c1c[c]co1 + [H] (hydrogen atom)	5.194
C-H	C=CC(SC=Cc1ccc(N)cc1)c1cc[c]o1 + [H] (hydrogen atom)	5.191

C=CC(SC=Cc1ccc(OC)cc1)C(C)=O:

bond	radicals formed	bond dissociation enthalpy (eV)
C-C	[CH]=C (vinyl radical) + COc1ccc(C=CS[CH]C(C)=O)cc1	3.639
C-S	C=C[CH]C(C)=O + COc1ccc(C=C[S])cc1	1.898
C-S	C=CC([S])C(C)=O + [CH]=Cc1ccc(OC)cc1	3.810
C-C	[CH]=CSC(C=C)C(C)=O + COc1cc[c]cc1	5.138
C-O	C=CC(SC=Cc1cc[c]cc1)C(C)=O + C[O] (methoxy radical)	4.431
C-O	C=CC(SC=Cc1ccc([O])cc1)C(C)=O + [CH3] (methyl radical)	2.619
C-C	C=C[CH]SC=Cc1ccc(OC)cc1 + C[C]=O (acetyl radical)	2.857
C-C	C=CC([C]=O)SC=Cc1ccc(OC)cc1 + [CH3] (methyl radical)	3.719
C-H	[CH]=CC(SC=Cc1ccc(OC)cc1)C(C)=O + [H] (hydrogen atom)	4.818
C-H	C=[C]C(SC=Cc1ccc(OC)cc1)C(C)=O + [H] (hydrogen atom)	4.690
C-H	C=C[C](SC=Cc1ccc(OC)cc1)C(C)=O + [H] (hydrogen atom)	3.363
C-H	C=CC(S[C]=Cc1ccc(OC)cc1)C(C)=O + [H] (hydrogen atom)	4.483
C-H	C=CC(SC=[C]c1ccc(OC)cc1)C(C)=O + [H] (hydrogen atom)	4.538
C-H	C=CC(SC=Cc1[c]cc(OC)cc1)C(C)=O + [H] (hydrogen atom)	4.793
C-H	C=CC(SC=Cc1c[c]c(OC)cc1)C(C)=O + [H] (hydrogen atom)	4.925
C-H	[CH2]Oc1ccc(C=CSC(C=C)C(C)=O)cc1 + [H] (hydrogen atom)	4.234
C-H	[CH2]C(=O)C(C=C)SC=Cc1ccc(OC)cc1 + [H] (hydrogen atom)	4.177

C=CC(SC=Cc1ccc(OC)cc1)P(C)C:

bond	radicals formed	bond dissociation enthalpy (eV)
C-C	[CH]=C (vinyl radical) + COc1ccc(C=CS[CH]P(C)C)cc1	3.946
C-S	C=C[CH]P(C)C + COc1ccc(C=C[S])cc1	2.077
C-S	C=CC([S])P(C)C + [CH]=Cc1ccc(OC)cc1	3.716
C-C	[CH]=CSC(C=C)P(C)C + COc1cc[c]cc1	5.143
C-O	C=CC(SC=Cc1cc[c]cc1)P(C)C + C[O] (methoxy radical)	4.424
C-O	C=CC(SC=Cc1ccc([O])cc1)P(C)C + [CH3] (methyl radical)	2.591
C-P	C=C[CH]SC=Cc1ccc(OC)cc1 + C[P]C	2.457
C-P	C=CC([P]C)SC=Cc1ccc(OC)cc1 + [CH3] (methyl radical)	3.247
C-H	[CH]=CC(SC=Cc1ccc(OC)cc1)P(C)C + [H] (hydrogen atom)	4.842
C-H	C=[C]C(SC=Cc1ccc(OC)cc1)P(C)C + [H] (hydrogen atom)	4.676
C-H	C=C[C](SC=Cc1ccc(OC)cc1)P(C)C + [H] (hydrogen atom)	3.532
C-H	C=CC(S[C]=Cc1ccc(OC)cc1)P(C)C + [H] (hydrogen atom)	4.471
C-H	C=CC(SC=[C]c1ccc(OC)cc1)P(C)C + [H] (hydrogen atom)	4.494
C-H	C=CC(SC=Cc1[c]cc(OC)cc1)P(C)C + [H] (hydrogen atom)	4.794
C-H	C=CC(SC=Cc1c[c]c(OC)cc1)P(C)C + [H] (hydrogen atom)	4.881
C-H	[CH2]Oc1ccc(C=CSC(C=C)P(C)C)cc1 + [H] (hydrogen atom)	4.230
C-H	[CH2]P(C)C(C=C)SC=Cc1ccc(OC)cc1 + [H] (hydrogen atom)	4.238